Reaction enthalpies from bond strengths (computed, isolated molecules, 298.15 K, bond dissociation enthalpies in kJ/mol, ±2 kJ/mol)

Cc1cc(CO)no1 + ClCl → OCCl + Cc1cc(Cl)no1
Broken: C-C in Cc1cc(CO)no1 437.0, Cl-Cl in ClCl 242.0
Formed: C-Cl in OCCl 348.1, C-Cl in Cc1cc(Cl)no1 409.7
ΔH = 679.0 - 757.8 = -78.8 kJ/mol

CCP(=O)(O)O + CCl → CP(=O)(O)O + CCCl
Broken: P-C in CCP(=O)(O)O 385.4, C-Cl in CCl 349.7
Formed: P-C in CP(=O)(O)O 394.8, C-Cl in CCCl 354.2
ΔH = 735.1 - 749.0 = -13.9 kJ/mol

O=C(O)CCCC1CC1 + ClCl → ClCC1CC1 + O=C(O)CCCl
Broken: C-C in O=C(O)CCCC1CC1 363.3, Cl-Cl in ClCl 242.0
Formed: C-Cl in ClCC1CC1 344.1, C-Cl in O=C(O)CCCl 351.5
ΔH = 605.3 - 695.6 = -90.3 kJ/mol

CCC(F)C1CO1 + [H][H] → C + CC(F)C1CO1
Broken: C-C in CCC(F)C1CO1 382.4, H-H in [H][H] 435.4
Formed: C-H in C 438.0, C-H in CC(F)C1CO1 433.0
ΔH = 817.8 - 871.0 = -53.2 kJ/mol

O=NCCCC(=O)O + CCl → CCCN=O + O=C(O)CCl
Broken: C-C in O=NCCCC(=O)O 355.0, C-Cl in CCl 349.7
Formed: C-C in CCCN=O 370.3, C-Cl in O=C(O)CCl 317.5
ΔH = 704.7 - 687.8 = 16.9 kJ/mol